# Enthalpies of homolysis, calculated (isolated molecules, 298.15 K, from a machine-learned potential, ±2 kJ/mol)

## CCCNC(=O)NCC(=O)O

bond: radicals formed; enthalpy of homolysis (kJ/mol)
O-H: CCCNC(=O)NCC([O])=O + [H] (hydrogen atom); 468
C-O: CCCNC(=O)NC[C]=O + [OH] (hydroxyl radical); 463
N-H: CCC[N]C(=O)NCC(=O)O + [H] (hydrogen atom); 429
C-H: [CH2]CCNC(=O)NCC(=O)O + [H] (hydrogen atom); 428
N-H: CCCNC(=O)[N]CC(=O)O + [H] (hydrogen atom); 427
C-H: C[CH]CNC(=O)NCC(=O)O + [H] (hydrogen atom); 415
C-N: CCC[NH] + O=[C]NCC(=O)O; 396
C-H: CC[CH]NC(=O)NCC(=O)O + [H] (hydrogen atom); 395
C-N: CCCN[C]=O + [NH]CC(=O)O; 393
C-N: [CH2]CC + [NH]C(=O)NCC(=O)O; 382
C-C: [CH3] (methyl radical) + [CH2]CNC(=O)NCC(=O)O; 377
C-N: CCCNC([NH])=O + [CH2]C(=O)O; 361
C-C: [CH2]NC(=O)NCCC + O=[C]O; 361
C-H: CCCNC(=O)N[CH]C(=O)O + [H] (hydrogen atom); 355
C-C: [CH2]C (ethyl radical) + [CH2]NC(=O)NCC(=O)O; 347

## CSc1cc2ccc(C=O)cc2o1

C-H: CSc1[c]c2ccc(C=O)cc2o1 + [H] (hydrogen atom); 505
C-H: CSc1cc2ccc(C=O)[c]c2o1 + [H] (hydrogen atom); 488
C-H: CSc1cc2c[c]c(C=O)cc2o1 + [H] (hydrogen atom); 476
C-H: CSc1cc2[c]cc(C=O)cc2o1 + [H] (hydrogen atom); 476
C-C: CSc1cc2cc[c]cc2o1 + [CH]=O (formyl radical); 419
C-H: [CH2]Sc1cc2ccc(C=O)cc2o1 + [H] (hydrogen atom); 400
C-S: C[S] + O=Cc1ccc2c[c]oc2c1; 393
C-H: CSc1cc2ccc([C]=O)cc2o1 + [H] (hydrogen atom); 381
C-S: [CH3] (methyl radical) + O=Cc1ccc2cc([S])oc2c1; 259

## NC(C=O)c1cscn1

C-H: NC(C=O)c1[c]scn1 + [H] (hydrogen atom); 503
C-H: NC(C=O)c1cs[c]n1 + [H] (hydrogen atom); 468
N-H: [NH]C(C=O)c1cscn1 + [H] (hydrogen atom); 424
C-H: NC([C]=O)c1cscn1 + [H] (hydrogen atom); 380
C-C: N[CH]C=O + [c]1cscn1; 343
C-H: N[C](C=O)c1cscn1 + [H] (hydrogen atom); 291
C-N: [NH2] (amino radical) + O=C[CH]c1cscn1; 289
C-C: N[CH]c1cscn1 + [CH]=O (formyl radical); 272

## C=CN(C)Cc1ccc([N+](=O)[O-])cc1

C-H: C=CN(C)Cc1c[c]c([N+](=O)[O-])cc1 + [H] (hydrogen atom); 483
C-H: [CH]=CN(C)Cc1ccc([N+](=O)[O-])cc1 + [H] (hydrogen atom); 476
C-H: C=CN(C)Cc1[c]cc([N+](=O)[O-])cc1 + [H] (hydrogen atom); 474
C-H: C=[C]N(C)Cc1ccc([N+](=O)[O-])cc1 + [H] (hydrogen atom); 448
C-N: [CH]=C (vinyl radical) + C[N]Cc1ccc([N+](=O)[O-])cc1; 401
C-C: [CH2]N(C)C=C + O=[N+]([O-])c1cc[c]cc1; 394
C-H: [CH2]N(C=C)Cc1ccc([N+](=O)[O-])cc1 + [H] (hydrogen atom); 383
C-H: C=CN(C)[CH]c1ccc([N+](=O)[O-])cc1 + [H] (hydrogen atom); 338
C-N: C=CN(C)Cc1cc[c]cc1 + O=[N+][O-]; 309
C-N: C=C[N]Cc1ccc([N+](=O)[O-])cc1 + [CH3] (methyl radical); 292
C-N: C=C[N]C + [CH2]c1ccc([N+](=O)[O-])cc1; 240

## C=CC=CSC(C#N)C=C

C-C: [CH]=C (vinyl radical) + [CH]=CSC(C#N)C=C; 488
C-H: [CH]=CC(C#N)SC=CC=C + [H] (hydrogen atom); 473
C-H: [CH]=CC=CSC(C#N)C=C + [H] (hydrogen atom); 469
C-H: C=[C]C(C#N)SC=CC=C + [H] (hydrogen atom); 465
C-H: C=CC=[C]SC(C#N)C=C + [H] (hydrogen atom); 441
C-H: C=C[C]=CSC(C#N)C=C + [H] (hydrogen atom); 427
C-H: C=[C]C=CSC(C#N)C=C + [H] (hydrogen atom); 421
C-C: C=C[CH]SC=CC=C + [C]#N; 415
C-S: [CH]=CC=C + C=CC([S])C#N; 374
C-C: C=CC=CS[CH]C#N + [CH]=C (vinyl radical); 356
C-H: C=CC=CS[C](C#N)C=C + [H] (hydrogen atom); 318
C-S: C=CC=C[S] + C=C[CH]C#N; 179

## C=CCC(=O)SCCO

C-H: [CH]=CCC(=O)SCCO + [H] (hydrogen atom); 467
C-H: C=[C]CC(=O)SCCO + [H] (hydrogen atom); 452
O-H: C=CCC(=O)SCC[O] + [H] (hydrogen atom); 444
C-H: C=CCC(=O)S[CH]CO + [H] (hydrogen atom); 404
C-C: [CH]=C (vinyl radical) + [CH2]C(=O)SCCO; 398
C-O: [CH2]CSC(=O)CC=C + [OH] (hydroxyl radical); 395
C-H: C=CCC(=O)SC[CH]O + [H] (hydrogen atom); 382
C-C: [CH2]SC(=O)CC=C + [CH2]O; 344
C-H: C=C[CH]C(=O)SCCO + [H] (hydrogen atom); 337
C-S: C=CCC(=O)[S] + [CH2]CO; 333
C-S: C=CC[C]=O + OCC[S]; 316
C-C: [CH2]C=C (allyl radical) + O=[C]SCCO; 285